Calculated bonds broken and formed (gas phase, 298.15 K, bond dissociation enthalpies in kcal/mol, machine-learned potential, ±0.4 kcal/mol)

CSC(N)(O)CO + [H][H] → CS + NC(O)CO: ΔH -5.4 kcal/mol
  broken: S-C in CSC(N)(O)CO 71.0, H-H in [H][H] 104.1
  formed: S-H in CS 86.1, C-H in NC(O)CO 94.4